Enthalpies of isomers, calculated (gas phase, 298.15 K):

**C6H9F3O3 (±0.9 kJ/mol)**

isomer	ΔH relative to the lowest isomer listed (kJ/mol)
COC[C@H](O)/C=C/OC(F)(F)F	0
COC[C@H](O)/C=C\OC(F)(F)F	2

**C5H7ClO (±1.4 kJ/mol)**

isomer	ΔH relative to the lowest isomer listed (kJ/mol)
O=C1CCC[C@H]1Cl	0
O=C(CCl)C1CC1	87
O=C[C@H]1CC[C@@H]1Cl	94
C=C(/C=C/Cl)CO	119
O/C=C\[C@H]1C[C@@H]1Cl	144
C=COC/C=C\Cl	159
ClC/C=C/[C@H]1CO1	175
C#C[C@H](Cl)CCO	188
Cl[C@H]1O[C@@H]1C1CC1	194
COCC=C=CCl	234
COCCC#CCl	254
OC[C@H]1C=C1CCl	257

**C10H14O4S (±3 kJ/mol)**

isomer	ΔH relative to the lowest isomer listed (kJ/mol)
CS(=O)(=O)CC(O)(O)Cc1ccccc1	0
O=S(=O)(O)OCCCCc1ccccc1	4
CC(C)(C)c1ccc(OS(=O)(=O)O)cc1	12
COC(CCC(=O)O)(OC)c1cccs1	47
COC(=O)COC(=O)[C@H]1C[C@@H]2C[C@]2(S)C1	56
COc1ccc(CCOS(C)(=O)=O)cc1	75
COc1ccc([C@H](O)CS(C)(=O)=O)cc1	86
CS(=O)(=O)[C@H](CO)COc1ccccc1	95
COc1ccc(C(O)(O)C[S@](C)=O)cc1	99
COc1ccc(CC(O)(O)[S@](C)=O)cc1	102
C[S@](=O)[C@@H](O)[C@H](O)COc1ccccc1	129
CS(=O)(=O)COCOCc1ccccc1	132